# Binding of pairs of molecules, computed (isolated molecules, best geometry found, against the relaxed molecules far apart, ±0.4 kJ/mol)

pair: energy gained on contact (kJ/mol)
- c1cnc[nH]1 with acetone (CC(C)=O): 31.6
- thiophene (c1ccsc1) with 2-hydroxypyridine (Oc1ccccn1): 13.2
- CB(C)CCCl with chloromethane (CCl): 15.0